Computed bond dissociation enthalpies (isolated molecules, 298.15 K, ±2 kJ/mol)

N#CC1CC(=O)N(CN)C1

| bond | radicals formed | bond dissociation enthalpy (kJ/mol) |
| --- | --- | --- |
| C-N | [CH2]N1CC(C#N)CC1=O + amino radical ([NH2]) | 343 |
| C-H | N#C[C]1CC(=O)N(CN)C1 + hydrogen atom ([H]) | 376 |
| C-N | N#CC1C[N]C(=O)C1 + [CH2]N | 382 |
| C-H | N#CC1CC(=O)N([CH]N)C1 + hydrogen atom ([H]) | 387 |
| C-H | N#CC1[CH]N(CN)C(=O)C1 + hydrogen atom ([H]) | 389 |
| C-H | N#CC1[CH]C(=O)N(CN)C1 + hydrogen atom ([H]) | 407 |
| N-H | N#CC1CC(=O)N(C[NH])C1 + hydrogen atom ([H]) | 424 |
| C-C | [C]#N + NCN1C[CH]CC1=O | 488 |

N#CC1CC(=O)N(CO)C1

| bond | radicals formed | bond dissociation enthalpy (kJ/mol) |
| --- | --- | --- |
| C-H | N#C[C]1CC(=O)N(CO)C1 + hydrogen atom ([H]) | 377 |
| C-O | [CH2]N1CC(C#N)CC1=O + hydroxyl radical ([OH]) | 383 |
| C-H | N#CC1[CH]N(CO)C(=O)C1 + hydrogen atom ([H]) | 395 |
| C-H | N#CC1CC(=O)N([CH]O)C1 + hydrogen atom ([H]) | 398 |
| C-N | N#CC1C[N]C(=O)C1 + [CH2]O | 404 |
| C-H | N#CC1[CH]C(=O)N(CO)C1 + hydrogen atom ([H]) | 409 |
| O-H | N#CC1CC(=O)N(C[O])C1 + hydrogen atom ([H]) | 448 |
| C-C | [C]#N + O=C1C[CH]CN1CO | 487 |